# Conformers (calculated, isolated molecules, atoms numbered as in the SMILES, hydrogens last, ±0.1 kcal/mol)

## NC(=O)[C@H]1CC[C@@H](CCC[C@@H]2C[C@H](S)C2)C1

conformer,shape,ΔE (kcal/mol)
1,H17-N1-C2-O3 -178°; N1-C2-C4-C5 133°; C6-C7-C8-C9 -64°; C7-C8-C9-C10 -178°; C8-C9-C10-C11 179°,0.00
2,H17-N1-C2-O3 -178°; N1-C2-C4-C5 98°; C6-C7-C8-C9 -179°; C7-C8-C9-C10 177°; C8-C9-C10-C11 63°,0.02
3,H17-N1-C2-O3 -178°; N1-C2-C4-C5 148°; C6-C7-C8-C9 -57°; C7-C8-C9-C10 -59°; C8-C9-C10-C11 -178°,0.27
4,H17-N1-C2-O3 -178°; N1-C2-C4-C5 151°; C6-C7-C8-C9 177°; C7-C8-C9-C10 56°; C8-C9-C10-C11 58°,0.50
5,H17-N1-C2-O3 -3°; N1-C2-C4-C5 141°; C6-C7-C8-C9 -64°; C7-C8-C9-C10 180°; C8-C9-C10-C11 64°,0.51

## COC(=O)c1cccc([P@](C)C/C=N/O)c1

conformer,shape,ΔE (kcal/mol)
1,C1-O2-C3-O4 -1°; O2-C3-C5-C6 178°; C8-C9-P10-C11 -172°; C9-P10-C12-C13 46°; P10-C12-C13-N14 103°,0.00
2,C1-O2-C3-O4 0°; O2-C3-C5-C6 179°; C8-C9-P10-C11 -4°; C9-P10-C12-C13 50°; P10-C12-C13-N14 107°,0.06
3,C1-O2-C3-O4 0°; O2-C3-C5-C6 0°; C8-C9-P10-C11 -134°; C9-P10-C12-C13 178°; P10-C12-C13-N14 -110°,0.62
4,C1-O2-C3-O4 0°; O2-C3-C5-C6 -1°; C8-C9-P10-C11 174°; C9-P10-C12-C13 -179°; P10-C12-C13-N14 -109°,0.70

## C/N=C(/CCN)SC

conformer,shape,ΔE (kcal/mol)
1,N2-C3-C4-C5 96°; C3-C4-C5-N6 -64°; C4-C5-N6-H16 56°; N2-C3-S7-C8 170°,0.00
2,N2-C3-C4-C5 -90°; C3-C4-C5-N6 73°; C4-C5-N6-H16 -45°; N2-C3-S7-C8 -176°,0.56
3,N2-C3-C4-C5 97°; C3-C4-C5-N6 -179°; C4-C5-N6-H16 59°; N2-C3-S7-C8 170°,0.76
4,N2-C3-C4-C5 115°; C3-C4-C5-N6 -49°; C4-C5-N6-H16 -53°; N2-C3-S7-C8 -60°,2.12
5,N2-C3-C4-C5 99°; C3-C4-C5-N6 78°; C4-C5-N6-H16 67°; N2-C3-S7-C8 -47°,4.34

## C[C@H](CCl)[N+](=O)[O-]

conformer,shape,ΔE (kcal/mol)
1,C1-C2-C3-Cl4 177°; C1-C2-N5-O6 -104°,0.00
2,C1-C2-C3-Cl4 -60°; C1-C2-N5-O6 4°,0.54